Calculated forces (hartree/bohr, ±0.00018) and positions (bohr), a distorted molecule. Atoms in the order of the SMILES, hydrogens last

COc1ccc(C(=S)C[N+](=O)[O-])cc1

Energy above the relaxed shape: 0.1059 hartree

atom Fx Fy Fz x y z
C1 0.0009 0.0000 0.0012 2.978 -1.913 6.617
O2 0.0045 -0.0004 -0.0017 0.421 -1.372 6.024
C3 0.0120 -0.0066 0.0299 -0.143 -0.928 3.578
C4 0.0038 -0.0005 -0.0010 1.602 -0.979 1.610
C5 0.0273 -0.0021 -0.0194 0.798 -0.483 -0.840
C6 0.1027 -0.0084 -0.0697 -1.734 0.041 -1.385
C7 -0.0124 0.0013 0.0030 -2.585 0.518 -3.972
S8 0.0019 -0.0003 0.0034 -5.533 0.498 -4.870
C9 0.0014 -0.0013 0.0026 -0.579 0.956 -5.957
N10 0.0019 -0.0009 0.0000 1.094 3.157 -5.306
O11 -0.0004 0.0006 0.0003 0.057 5.069 -4.563
O12 -0.0013 0.0003 -0.0001 3.368 2.887 -5.618
C13 -0.2765 0.0631 -0.0912 -2.873 -0.045 0.753
C14 0.0696 -0.0318 0.1386 -2.685 -0.385 3.070
H15 0.0004 -0.0001 0.0004 3.028 -2.223 8.640
H16 -0.0003 -0.0001 0.0000 4.202 -0.328 6.128
H17 -0.0001 -0.0001 0.0000 3.619 -3.610 5.642
H18 -0.0007 0.0002 -0.0001 3.569 -1.390 1.950
H19 0.0043 -0.0011 0.0009 2.200 -0.534 -2.325
H20 -0.0001 0.0005 0.0000 0.664 -0.663 -6.189
H21 -0.0006 -0.0001 0.0003 -1.461 1.438 -7.743
H22 0.0668 -0.0145 0.0113 -5.419 0.504 0.243
H23 -0.0052 0.0022 -0.0087 -4.001 -0.339 4.630